**Enthalpies of isomers (computed, isolated molecules, 298.15 K)**

C8H11Cl (±0.4 kcal/mol):

isomer,relative enthalpy (kcal/mol)
C=C(C)/C=C/C=C/CCl,0.0
CC/C=C/C=C/C=C\Cl,1.2
C#C[C@@H]1CCCC[C@H]1Cl,1.7
C#C[C@@H]1CC[C@@H](Cl)[C@H]1C,4.6
C=CC[C@@H]1C=C(CCl)C1,17.9

C10H8BrNO2 (±0.6 kcal/mol):

isomer,relative enthalpy (kcal/mol)
O=C1NC(=O)[C@@H](c2ccccc2)[C@@H]1Br,0.0
N#Cc1ccc([C@@H](CBr)C(=O)O)cc1,9.6
N#Cc1ccc([C@@H](O)C(=O)CBr)cc1,29.2
C=C(Br)/C=C/c1ccc([N+](=O)[O-])cc1,100.5
C=C(/C=C/Br)c1ccc([N+](=O)[O-])cc1,104.2
O=[N+]([O-])c1ccc(C2=C[C@@H](Br)C2)cc1,108.1
O=[N+]([O-])c1ccc([C@@H]2C=C(Br)C2)cc1,112.6
O=[N+]([O-])c1ccc(CC=C=CBr)cc1,119.5

C7H12ClNO2 (±0.2 kcal/mol):

isomer,relative enthalpy (kcal/mol)
CC(C)/C=N/OC(=O)CCCl,0.0
CC(C)/C=N\OC(=O)CCCl,1.8

C17H21N3O2 (±0.9 kcal/mol):

isomer,relative enthalpy (kcal/mol)
O=C(Nc1ccc2[nH]cnc2c1)[C@@]12CCCCC[C@@H]1CCO2,0.0
c1cc2c(nn1)[C@@H](CCC[C@@H]1CCc3conc3C1)OCC2,72.4
C#COCn1cc([C@@H](C)[C@@H]2[C@@H]3COC[C@@H]3CC[C@@H]2C#N)cn1,99.1

C8H15PS (±0.5 kcal/mol):

isomer,relative enthalpy (kcal/mol)
CP(C)[C@@H]1CCC=C[C@@H]1S,0.0
CSC1=CCC[C@@H]1P(C)C,2.8

C14H21N5O3 (±0.9 kcal/mol):

isomer,relative enthalpy (kcal/mol)
O=C([C@H](O)COc1ccncn1)[C@@H]1CNC[C@@H]2CNCN[C@@H]21,0.0
CO[C@@H](C)C(=O)N(C#N)c1nc(CO)cnc1NCC(C)C,4.6
O=C[C@@H]1CN[C@H](CCO)CC[C@@H]1NC(=O)Nc1ccnnc1,4.8
COCc1cn(Cn2cnc(CC[C@@H]3COCO3)n2)c(C)n1,17.0
COc1cc(/C(=C\O/N=C\[C@@H]2CCCCN2)NC(C)=O)[nH]n1,43.1
CC(=O)N[C@@H]1CCC[C@@H]([C@@H](C)c2nncc([N+](=O)[O-])n2)CC1,58.9
O=C(Nc1nnon1)[C@@H]1NC[C@@H]2C[C@H](OCC3CCC3)C[C@@H]21,59.2
CC(C)c1nnc(CC(=O)NC#COC/C=N\O)n1C(C)C,76.6

C12H14O3 (±0.2 kcal/mol):

isomer,relative enthalpy (kcal/mol)
C=C(CO/C=C\c1ccco1)CC(C)=O,0.0
C=C(CO/C=C/c1ccco1)CC(C)=O,1.7

C10H12N2 (±0.2 kcal/mol):

isomer,relative enthalpy (kcal/mol)
c1ccc2c(c1)C[C@@H]1NCN[C@H]21,0.0
c1ccc2c(c1)C[C@@H]1NCN[C@@H]21,15.8